Reaction energies (calculated, isolated molecules, 298.15 K, ±1.2 to 3 kJ/mol)

| reaction | type | ΔH (kJ/mol) |
| --- | --- | --- |
| C=CC(C)(C)CSC + Cl (hydrogen chloride) -> CSCC(C)(C)CCCl | addition of hydrogen chloride to the C=C bond | -58 |
| C=CC(C)(C)CSC + Br (hydrogen bromide) -> CSCC(C)(C)C(C)Br | addition of hydrogen bromide to the C=C bond | -79 |
| C=CC(C)(C)CSC + C (methane) -> C=CC(C)CSC + CC (ethane) | exchange of groups with methane | 18 |
| C=CC(C)(C)CSC + C=CC=C (1,3-butadiene) -> CSCC(C)(C)C1CC=CCC1 | Diels-Alder reaction with 1,3-butadiene | -159 |
| C=CC(C)(C)CSC + Br (hydrogen bromide) -> CSCC(C)(C)CCBr | addition of hydrogen bromide to the C=C bond | -71 |
| C=CC(C)(C)CSC + ClCl (chlorine) -> C=CC(C)(C)CSCCl + Cl (hydrogen chloride) | chlorination of a saturated carbon | -119 |
| C=CC(C)(C)CSC + O (water) -> CSCC(C)(C)CCO | addition of water to the C=C bond | -35 |
| C=CC(C)(C)CSC + BrBr (bromine) -> CSCC(C)(C)C(Br)CBr | addition of bromine to the C=C bond | -113 |
| C=CNC(C=C)C=C + C (methane) -> C=C (ethylene) + C=CNC(C)C=C | exchange of groups with methane | 16 |
| C=CNC(C=C)C=C + ClCl (chlorine) -> C=CNC(Cl)(C=C)C=C + Cl (hydrogen chloride) | chlorination of a saturated carbon | -136 |
| C=CNC(C=C)C=C + Cl (hydrogen chloride) -> C=CNC(C=C)CCCl | addition of hydrogen chloride to the C=C bond | -64 |
| C=CNC(C=C)C=C + BrBr (bromine) -> C=CC(C=C)NC(Br)CBr | addition of bromine to the C=C bond | -128 |
| C=CNC(C=C)C=C + C=CC=C (1,3-butadiene) -> C=CC(C=C)NC1CC=CCC1 | Diels-Alder reaction with 1,3-butadiene | -150 |
| C=CNC(C=C)C=C + C (methane) -> C=CC (propene) + C=CCNC=C | exchange of groups with methane | 14 |
| C=CNC(C=C)C=C + C=CC=C (1,3-butadiene) -> C=CNC(C=C)C1CC=CCC1 | Diels-Alder reaction with 1,3-butadiene | -168 |
| C=CNC(C=C)C=C + O (water) -> C=CNC(C=C)CCO | addition of water to the C=C bond | -45 |
| C=C (ethylene) + O (water) -> CCO (ethanol) | addition of water to the C=C bond | -45 |
| C=C (ethylene) + Cl (hydrogen chloride) -> CCCl (chloroethane) | addition of hydrogen chloride to the C=C bond | -72 |
| C=C (ethylene) + BrBr (bromine) -> BrCCBr | addition of bromine to the C=C bond | -123 |
| C=C (ethylene) + [H][H] (hydrogen) -> CC (ethane) | hydrogenation of the C=C bond | -136 |
| C=C (ethylene) + C=CC=C (1,3-butadiene) -> C1=CCCCC1 (cyclohexene) | Diels-Alder reaction with 1,3-butadiene | -166 |
| C=C (ethylene) + Br (hydrogen bromide) -> CCBr (bromoethane) | addition of hydrogen bromide to the C=C bond | -80 |
| CC(CCl)CC(=O)O + ClCl (chlorine) -> CC(CC(=O)O)C(Cl)Cl + Cl (hydrogen chloride) | chlorination of a saturated carbon | -113 |
| CC(CCl)CC(=O)O + CO (methanol) -> COC(=O)CC(C)CCl + O (water) | esterification with methanol | -21 |
| CC(CCl)CC(=O)O + O (water) -> CC(CO)CC(=O)O + Cl (hydrogen chloride) | exchange of chlorine for hydroxyl | 25 |
| CC(CCl)CC(=O)O -> C=C(C)CC(=O)O + Cl (hydrogen chloride) | loss of hydrogen chloride | 61 |
| CC(CCl)CC(=O)O + C (methane) -> CCCC(=O)O + CCCl (chloroethane) | exchange of groups with methane | 20 |
| CC(CCl)CC(=O)O -> CC(C)CCl + O=C=O (carbon dioxide) | loss of carbon dioxide | -26 |
| CC(CCl)CC(=O)O + ClCl (chlorine) -> CC(Cl)(CCl)CC(=O)O + Cl (hydrogen chloride) | chlorination of a saturated carbon | -125 |
| CC(CCl)CC(=O)O + C (methane) -> CC (ethane) + O=C(O)CCCCl | exchange of groups with methane | 18 |
| CCC=CS(C)(=O)=O + Br (hydrogen bromide) -> CCCC(Br)S(C)(=O)=O | addition of hydrogen bromide to the C=C bond | -61 |
| CCC=CS(C)(=O)=O + Cl (hydrogen chloride) -> CCCC(Cl)S(C)(=O)=O | addition of hydrogen chloride to the C=C bond | -53 |
| CCC=CS(C)(=O)=O + ClCl (chlorine) -> CC(Cl)C=CS(C)(=O)=O + Cl (hydrogen chloride) | chlorination of a saturated carbon | -122 |
| CCC=CS(C)(=O)=O + C=CC=C (1,3-butadiene) -> CCC1CC=CCC1S(C)(=O)=O | Diels-Alder reaction with 1,3-butadiene | -165 |
| CCC=CS(C)(=O)=O + O (water) -> CCC(O)CS(C)(=O)=O | addition of water to the C=C bond | -58 |
| CCC=CS(C)(=O)=O + ClCl (chlorine) -> CS(=O)(=O)C=CCCCl + Cl (hydrogen chloride) | chlorination of a saturated carbon | -116 |
| CCC=CS(C)(=O)=O + Cl (hydrogen chloride) -> CCC(Cl)CS(C)(=O)=O | addition of hydrogen chloride to the C=C bond | -67 |
| CCC=CS(C)(=O)=O + BrBr (bromine) -> CCC(Br)C(Br)S(C)(=O)=O | addition of bromine to the C=C bond | -100 |
| CN(CBr)C(=O)CS + Cl (hydrogen chloride) -> CN(CCl)C(=O)CS + Br (hydrogen bromide) | exchange of bromine for chlorine | 10 |
| CN(CBr)C(=O)CS + O (water) -> CNCBr + O=C(O)CS | hydrolysis of the C(=O)-N bond | 14 |
| CN(CBr)C(=O)CS + N (ammonia) -> CN(CN)C(=O)CS + Br (hydrogen bromide) | exchange of bromine for amino | 17 |
| CN(CBr)C(=O)CS + C (methane) -> CCS + CN(C=O)CBr | exchange of groups with methane | 25 |
| CN(CBr)C(=O)CS + ClCl (chlorine) -> O=C(CS)N(CCl)CBr + Cl (hydrogen chloride) | chlorination of a saturated carbon | -120 |
| CN(CBr)C(=O)CS + C (methane) -> CC(=O)N(C)CBr + CS (methanethiol) | exchange of groups with methane | 7 |
| CN(CBr)C(=O)CS + ClCl (chlorine) -> CN(C(=O)CS)C(Cl)Br + Cl (hydrogen chloride) | chlorination of a saturated carbon | -103 |
| [SiH3]CPCCl + ClCl (chlorine) -> [SiH3]CPC(Cl)Cl + Cl (hydrogen chloride) | chlorination of a saturated carbon | -106 |
| [SiH3]CPCCl + ClCl (chlorine) -> [SiH3]C(Cl)PCCl + Cl (hydrogen chloride) | chlorination of a saturated carbon | -105 |
| [SiH3]CPCCl + O (water) -> OCPC[SiH3] + Cl (hydrogen chloride) | exchange of chlorine for hydroxyl | 30 |
| NCC[SiH2]N + ClCl (chlorine) -> NCC(Cl)[SiH2]N + Cl (hydrogen chloride) | chlorination of a saturated carbon | -119 |
| NCC[SiH2]N + ClCl (chlorine) -> N[SiH2]CC(N)Cl + Cl (hydrogen chloride) | chlorination of a saturated carbon | -148 |
| NCC[SiH2]N + C (methane) -> CC[SiH2]N + CN (methylamine) | exchange of groups with methane | 29 |
| NCC[SiH2]N + C (methane) -> CCN (ethylamine) + C[SiH2]N | exchange of groups with methane | 8 |